Computed conformers (gas phase, atoms numbered as in the SMILES, hydrogens last, ±0.1 kcal/mol)

c1ccc(CCCc2ccc3ccccc3c2)cc1

conformer	shape	ΔE (kcal/mol)
1	C3-C4-C5-C6 61°; C4-C5-C6-C7 59°; C5-C6-C7-C8 59°; C6-C7-C8-C9 62°	0.00
2	C3-C4-C5-C6 117°; C4-C5-C6-C7 -61°; C5-C6-C7-C8 -61°; C6-C7-C8-C9 117°	0.70
3	C3-C4-C5-C6 92°; C4-C5-C6-C7 179°; C5-C6-C7-C8 -62°; C6-C7-C8-C9 -69°	0.73
4	C3-C4-C5-C6 75°; C4-C5-C6-C7 66°; C5-C6-C7-C8 -177°; C6-C7-C8-C9 80°	0.86
5	C3-C4-C5-C6 72°; C4-C5-C6-C7 60°; C5-C6-C7-C8 179°; C6-C7-C8-C9 -84°	0.95

c1ccc(CCCc2cnc3ncnnc3n2)nc1

conformer	shape	ΔE (kcal/mol)
1	C3-C4-C5-C6 146°; C4-C5-C6-C7 -74°; C5-C6-C7-C8 63°; C6-C7-C8-C9 79°	0.00
2	C3-C4-C5-C6 87°; C4-C5-C6-C7 63°; C5-C6-C7-C8 -75°; C6-C7-C8-C9 144°	0.22
3	C3-C4-C5-C6 89°; C4-C5-C6-C7 64°; C5-C6-C7-C8 66°; C6-C7-C8-C9 -112°	1.61
4	C3-C4-C5-C6 -111°; C4-C5-C6-C7 65°; C5-C6-C7-C8 67°; C6-C7-C8-C9 84°	1.83
5	C3-C4-C5-C6 130°; C4-C5-C6-C7 -52°; C5-C6-C7-C8 -55°; C6-C7-C8-C9 118°	2.31